Computed vibrations (gas phase, harmonic)

CN(C)[C@H]1[C@H](OC(F)(F)F)CC[C@@H]1N(C)C, C10H19F3N2O

Frequencies (harmonic, cm-1): 27, 40, 76, 90, 105, 116, 168, 197, 202, 227, 254, 264, 264, 280, 301, 340, 347, 372, 387, 418, 441, 465, 499, 520, 541, 565, 628, 641, 657, 718, 851, 872, 891, 902, 937, 952, 982, 1030, 1057, 1065, 1069, 1075, 1084, 1107, 1114, 1122, 1138, 1168, 1174, 1179, 1191, 1213, 1234, 1254, 1268, 1287, 1307, 1312, 1313, 1322, 1328, 1350, 1358, 1377, 1407, 1426, 1444, 1449, 1474, 1475, 1485, 1490, 1492, 1499, 1504, 1507, 1510, 1511, 1517, 1526, 2917, 2932, 2944, 2947, 2956, 3056, 3059, 3074, 3079, 3086, 3088, 3093, 3107, 3118, 3124, 3125, 3130, 3136, 3144
Zero-point energy: 782.7 kJ/mol
Entropy at 298.15 K (vibrations below 60 cm^-1 counted as 60): 534.2 J/(mol K)
Rotational constants (GHz): 0.720, 0.366, 0.323

CC(C)(C)[C@H]1OCN[C@H]1N, C7H16N2O

Frequencies (harmonic, cm-1): 72, 97, 154, 179, 223, 246, 270, 287, 297, 316, 330, 371, 389, 459, 490, 558, 730, 781, 800, 850, 860, 890, 951, 958, 966, 974, 985, 1011, 1048, 1062, 1065, 1100, 1121, 1179, 1207, 1237, 1253, 1273, 1313, 1336, 1356, 1392, 1397, 1406, 1408, 1423, 1434, 1466, 1487, 1497, 1502, 1511, 1517, 1538, 1549, 1665, 2946, 3023, 3028, 3040, 3046, 3090, 3095, 3097, 3101, 3110, 3114, 3120, 3143, 3496, 3519, 3579
Zero-point energy: 620.8 kJ/mol
Entropy at 298.15 K (vibrations below 60 cm^-1 counted as 60): 419.6 J/(mol K)
Rotational constants (GHz): 2.099, 1.074, 0.927

C=C[C@H](O/C=C/CC(C)=O)S(C)(=O)=O, C9H14O4S

Frequencies (harmonic, cm-1): 12, 33, 37, 62, 70, 96, 118, 124, 168, 179, 195, 223, 234, 272, 315, 323, 344, 383, 430, 453, 467, 509, 523, 589, 618, 664, 715, 780, 848, 853, 870, 936, 959, 964, 968, 974, 1006, 1012, 1026, 1042, 1126, 1147, 1156, 1191, 1211, 1234, 1257, 1290, 1319, 1344, 1349, 1365, 1372, 1391, 1403, 1450, 1453, 1456, 1465, 1475, 1487, 1691, 1736, 1780, 3007, 3014, 3044, 3065, 3072, 3114, 3164, 3165, 3172, 3184, 3189, 3198, 3200, 3262
Zero-point energy: 582.5 kJ/mol
Entropy at 298.15 K (vibrations below 60 cm^-1 counted as 60): 547.9 J/(mol K)
Rotational constants (GHz): 1.106, 0.278, 0.249

OCCN1CCCCc2nn[nH]c21, C8H14N4O

Frequencies (harmonic, cm-1): 47, 68, 130, 136, 162, 232, 278, 301, 320, 357, 376, 427, 487, 496, 522, 578, 626, 634, 682, 735, 756, 820, 839, 888, 901, 924, 973, 987, 1010, 1053, 1086, 1101, 1110, 1115, 1129, 1179, 1193, 1214, 1240, 1244, 1259, 1276, 1286, 1324, 1347, 1354, 1366, 1382, 1390, 1397, 1404, 1421, 1455, 1481, 1484, 1492, 1495, 1503, 1523, 1538, 1644, 3001, 3021, 3025, 3030, 3032, 3039, 3071, 3079, 3081, 3091, 3096, 3098, 3623, 3732
Zero-point energy: 611.3 kJ/mol
Entropy at 298.15 K (vibrations below 60 cm^-1 counted as 60): 438.6 J/(mol K)
Rotational constants (GHz): 1.080, 0.788, 0.517

C=CCC(=O)/N=C/C=O, C6H7NO2

Frequencies (harmonic, cm-1): 35, 55, 81, 131, 144, 178, 244, 321, 392, 422, 540, 572, 624, 717, 873, 940, 941, 948, 969, 1018, 1043, 1114, 1143, 1160, 1242, 1321, 1328, 1360, 1389, 1446, 1472, 1684, 1700, 1764, 1780, 2990, 3032, 3083, 3095, 3147, 3184, 3242
Zero-point energy: 316.2 kJ/mol
Entropy at 298.15 K (vibrations below 60 cm^-1 counted as 60): 412.6 J/(mol K)
Rotational constants (GHz): 4.885, 0.628, 0.599

C=CCC(=O)/N=C\C=O, C6H7NO2

Frequencies (harmonic, cm-1): 6, 39, 90, 124, 151, 202, 273, 352, 400, 470, 528, 591, 666, 676, 862, 905, 936, 946, 970, 1022, 1029, 1096, 1112, 1168, 1239, 1318, 1338, 1364, 1412, 1453, 1471, 1696, 1699, 1760, 1769, 2982, 3033, 3096, 3144, 3146, 3186, 3242
Zero-point energy: 316.8 kJ/mol
Entropy at 298.15 K (vibrations below 60 cm^-1 counted as 60): 408.4 J/(mol K)
Rotational constants (GHz): 2.622, 0.934, 0.806